Electron affinities of radicals, calculated (isolated molecules, 298.15 K, ±0.6 kcal/mol)

radical: anion; electron affinity (kcal/mol)
C[Si](C)(C)C1=N[N]N=C1: C[Si](C)(C)c1cn[n-]n1; 82.8
C[Si](C)(C)c1cnc([N]c2ccccc2)[nH]1: C[Si](C)(C)c1cnc([N-]c2ccccc2)[nH]1; 48.6
C[Si](C)(C)C1=CN=C(Nc2ccccc2)[N]1: C[Si](C)(C)c1cnc(Nc2ccccc2)[n-]1; 56.2